# Pair of linked rings of single atoms of C, H and S, C8H8S8, calculated

Start (Å):
S 2.84 -0.02 0.04
H 2.35 1.43 -0.01
C 1.39 2.31 0.06
S -0.02 2.69 0.06
H -1.39 2.49 0.06
C -2.32 1.33 0.04
S -2.71 -0.01 -0.11
H -2.38 -1.40 0.02
C -1.41 -2.47 -0.01
S -0.01 -2.69 -0.06
H 1.32 -2.36 0.12
C 2.44 -1.43 -0.01
S 5.67 -0.04 0.02
H 5.12 0.04 1.35
C 4.16 0.06 2.46
S 2.87 0.06 2.68
H 1.46 -0.02 2.44
C 0.42 0.07 1.26
S 0.21 0.05 0.10
H 0.48 -0.02 -1.28
C 1.34 0.01 -2.34
S 2.79 -0.03 -2.73
H 4.08 0.04 -2.34
C 5.15 -0.00 -1.30

Relaxed: 8 CHS
Energy released: 785 kcal/mol, ±2%

Relaxed positions (Å):
S (3.05, -0.82, 1.46); H (3.00, 1.43, -0.95); C (2.46, 2.13, -0.27); S (0.93, 2.38, -0.16); H (-2.38, 1.26, 0.99); C (-2.42, 1.41, -0.09); S (-3.12, 0.61, -1.24); H (-2.78, -2.80, -0.63); C (-2.40, -2.92, -1.65); S (-0.98, -2.81, -2.27); H (1.62, -2.14, 0.04); C (2.65, -1.84, 0.35); S (5.98, 1.00, -0.45); H (5.49, 0.73, 2.98); C (5.12, 1.75, 3.04); S (3.71, 2.38, 2.85); H (1.13, 0.10, 2.23); C (0.10, -0.18, 1.90); S (-0.30, -1.29, 0.89); H (-0.04, 0.92, -1.60); C (0.49, 0.18, -2.24); S (2.03, -0.03, -2.39); H (5.15, -1.20, -1.04); C (5.34, -0.16, -1.27)

Heated to 2200 K, 1.5 ps at each temperature: 3 C2H2S2 and 2 CHS

* * *

# Spiral of single atoms of Cl, Cl28

Start (Å):
Cl -1.92 -0.10 -0.08
Cl -1.62 -1.97 -0.05
Cl 0.21 -2.99 0.13
Cl 2.04 -2.59 -0.08
Cl 3.47 -1.17 0.02
Cl 3.84 0.85 0.12
Cl 3.26 2.72 -0.02
Cl 1.91 4.12 -0.04
Cl 0.11 4.79 -0.03
Cl -1.97 4.67 -0.08
Cl -3.74 3.77 -0.08
Cl -4.99 2.37 -0.01
Cl -5.74 0.44 -0.01
Cl -5.78 -1.51 0.07
Cl -5.14 -3.40 -0.03
Cl -3.82 -5.04 0.07
Cl -2.20 -6.28 0.04
Cl -0.22 -6.64 0.02
Cl 1.77 -6.83 -0.03
Cl 3.58 -6.19 -0.05
Cl 5.25 -4.93 -0.01
Cl 6.64 -3.36 0.16
Cl 7.51 -1.58 0.00
Cl 7.81 0.35 -0.03
Cl 7.61 2.23 0.06
Cl 6.92 4.25 -0.01
Cl 5.66 5.84 -0.13
Cl 4.25 7.32 -0.03

Relaxed: 14 Cl2
Energy released: 2978 kJ/mol, ±2%

Relaxed positions (Å):
Cl -2.78 -0.79 0.26
Cl -2.93 -2.74 -0.08
Cl 0.12 -3.13 0.90
Cl 2.03 -3.37 1.42
Cl 3.55 -0.53 1.23
Cl 4.63 1.14 1.21
Cl 5.96 4.12 1.54
Cl 4.09 4.78 1.62
Cl 1.06 5.69 0.83
Cl -0.08 5.84 2.46
Cl -2.20 3.69 1.21
Cl -3.51 2.44 0.38
Cl -6.12 0.87 -0.97
Cl -6.03 -1.10 -1.20
Cl -6.30 -4.33 -1.57
Cl -4.75 -5.54 -1.27
Cl -2.20 -7.51 -0.73
Cl -1.25 -5.89 -0.08
Cl 1.97 -6.26 -0.69
Cl 3.95 -6.02 -0.73
Cl 5.21 -4.01 1.56
Cl 6.28 -2.79 2.70
Cl 6.72 -1.39 -0.59
Cl 5.46 -0.76 -2.00
Cl 6.83 2.19 -1.79
Cl 7.71 3.97 -1.76
Cl 4.61 5.09 -1.94
Cl 2.66 5.46 -2.00

* * *

# Wheel of single atoms of H, Na and O, Na18H4O5

Start (Å):
Na (5.28, 0.03, -0.00); Na (4.82, 1.79, 0.04); Na (3.96, 3.36, -0.04); Na (2.56, 4.70, 0.03); Na (0.87, 5.26, -0.00); Na (-0.90, 5.03, -0.04); Na (-2.65, 4.64, -0.04); Na (-3.97, 3.28, -0.01); Na (-4.94, 1.77, 0.02); Na (-5.31, -0.01, -0.05); Na (-4.85, -1.70, 0.01); Na (-3.90, -3.31, -0.07); Na (-2.71, -4.61, -0.05); Na (-0.89, -5.03, 0.06); Na (0.99, -5.16, -0.04); Na (2.68, -4.74, -0.06); Na (3.93, -3.30, 0.03); Na (4.81, -1.71, -0.05); O (-3.62, -0.03, 0.06); O (-1.76, -0.02, -0.00); O (0.06, 0.02, 0.09); O (1.78, -0.00, -0.07); O (3.63, -0.00, 0.00); H (-0.11, -3.62, -0.14); H (0.07, -1.82, 0.08); H (0.01, 1.73, -0.04); H (-0.03, 3.51, -0.01)

Relaxed: Na18H2O5 and H2
Energy released: 53.7 eV, ±2%

Relaxed positions (Å):
Na (9.51, -0.18, 0.06); Na (6.20, 1.21, -0.38); Na (4.61, 4.93, -0.45); Na (4.44, 8.10, 0.73); Na (1.32, 6.96, -0.11); Na (-2.69, 7.17, -0.07); Na (-6.00, 8.03, -0.04); Na (-5.62, 4.66, 0.15); Na (-6.12, 1.10, 0.22); Na (-8.93, -0.85, -0.42); Na (-6.03, -2.46, 0.13); Na (-7.44, -5.56, -0.22); Na (-4.09, -5.92, 0.13); Na (-2.09, -8.62, 0.61); Na (1.05, -7.43, 0.09); Na (4.09, -8.89, -0.21); Na (4.71, -5.56, 0.41); Na (6.59, -2.25, 0.09); O (-7.17, -0.73, 0.76); O (-6.86, -0.68, -0.79); O (4.58, 2.76, 0.43); O (4.94, 2.88, -1.03); O (7.52, -0.41, -0.12); H (-0.15, -4.03, -0.11); H (0.41, -3.59, -0.33); H (3.69, 2.40, 0.36); H (-0.69, 7.04, -0.16)